Reaction energies (calculated, gas phase, 298.15 K, ±0.7 kcal/mol)

{"reaction": "NC1CCC(=O)C(O)C1 + chlorine, ClCl -> NC1(Cl)CCC(=O)C(O)C1 + hydrogen chloride, Cl", "delta_h_kcal_per_mol": -36.6, "gibbs_energy_of_reaction_kcal_per_mol": -35.7, "log10_k": 26.2}
{"reaction": "NC1CCC(=O)C(O)C1 + hydrogen cyanide, C#N -> N#CC1(O)CCC(N)CC1O", "delta_h_kcal_per_mol": -12.3, "gibbs_energy_of_reaction_kcal_per_mol": -1.0, "log10_k": 0.7}
{"reaction": "NC1CCC(=O)C(S)C1 + chlorine, ClCl -> NC1CCC(=O)C(S)(Cl)C1 + hydrogen chloride, Cl", "delta_h_kcal_per_mol": -27.6, "gibbs_energy_of_reaction_kcal_per_mol": -26.8, "log10_k": 19.7}
{"reaction": "NC1CCC(=O)C(S)C1 + hydrogen cyanide, C#N -> N#CC1(O)CCC(N)CC1S", "delta_h_kcal_per_mol": -14.6, "gibbs_energy_of_reaction_kcal_per_mol": -2.7, "log10_k": 2.0}
{"reaction": "NC1CCC(=O)C(c2ccccc2)C1 + chlorine, ClCl -> NC1CCC(=O)C(c2ccc(Cl)cc2)C1 + hydrogen chloride, Cl", "delta_h_kcal_per_mol": -29.2, "gibbs_energy_of_reaction_kcal_per_mol": -28.8, "log10_k": 21.1}
{"reaction": "NC1CCC(=O)C(c2ccccc2)C1 + water, O -> NC1CCC(O)(O)C(c2ccccc2)C1", "delta_h_kcal_per_mol": -8.6, "gibbs_energy_of_reaction_kcal_per_mol": 3.4, "log10_k": -2.5}
{"reaction": "NC1CCC(=O)CC1 + hydroxylamine, NO -> NC1CCC(=NO)CC1 + water, O", "delta_h_kcal_per_mol": -11.1, "gibbs_energy_of_reaction_kcal_per_mol": -9.7, "log10_k": 7.1}
{"reaction": "NC1CCC(=O)CC1 + water, O -> NC1CCC(O)(O)CC1", "delta_h_kcal_per_mol": -7.0, "gibbs_energy_of_reaction_kcal_per_mol": 4.8, "log10_k": -3.5}
{"reaction": "NC1CCCCC1=O + chlorine, ClCl -> NC1C(=O)CCCC1Cl + hydrogen chloride, Cl", "delta_h_kcal_per_mol": -31.3, "gibbs_energy_of_reaction_kcal_per_mol": -30.3, "log10_k": 22.2}
{"reaction": "NC1CCCCC1=O + hydrogen, [H][H] -> NC1CCCCC1O", "delta_h_kcal_per_mol": -17.1, "gibbs_energy_of_reaction_kcal_per_mol": -7.5, "log10_k": 5.5}
{"reaction": "NCC1CC(C(=O)O)CCC1=O + hydrogen, [H][H] -> NCC1CC(C(=O)O)CCC1O", "delta_h_kcal_per_mol": -14.6, "gibbs_energy_of_reaction_kcal_per_mol": -5.5, "log10_k": 4.0}
{"reaction": "NCC1CC(C(=O)O)CCC1=O + methane, C -> CC1CC(C(=O)O)CCC1=O + methylamine, CN", "delta_h_kcal_per_mol": 5.8, "gibbs_energy_of_reaction_kcal_per_mol": 3.1, "log10_k": -2.3}
{"reaction": "NCC1CC(C(F)(F)F)CCC1=O + methylamine, CN -> CN=C1CCC(C(F)(F)F)CC1CN + water, O", "delta_h_kcal_per_mol": 0.9, "gibbs_energy_of_reaction_kcal_per_mol": 1.9, "log10_k": -1.4}
{"reaction": "NCC1CC(C(F)(F)F)CCC1=O + methane, C -> CC1CC(C(F)(F)F)CCC1=O + methylamine, CN", "delta_h_kcal_per_mol": 5.6, "gibbs_energy_of_reaction_kcal_per_mol": 3.3, "log10_k": -2.4}
{"reaction": "NCC1CC(C(N)=O)CCC1=O + hydrogen cyanide, C#N -> N#CC1(O)CCC(C(N)=O)CC1CN", "delta_h_kcal_per_mol": -15.9, "gibbs_energy_of_reaction_kcal_per_mol": -3.7, "log10_k": 2.7}
{"reaction": "NCC1CC(C(N)=O)CCC1=O + water, O -> ammonia, N + NCC1CC(C(=O)O)CCC1=O", "delta_h_kcal_per_mol": 0.6, "gibbs_energy_of_reaction_kcal_per_mol": 1.6, "log10_k": -1.1}
{"reaction": "NCC1CC(C=O)CCC1=O + hydroxylamine, NO -> NCC1CC(C=NO)CCC1=O + water, O", "delta_h_kcal_per_mol": -13.3, "gibbs_energy_of_reaction_kcal_per_mol": -12.0, "log10_k": 8.8}
{"reaction": "NCC1CC(C=O)CCC1=O + hydrogen cyanide, C#N -> N#CC(O)C1CCC(=O)C(CN)C1", "delta_h_kcal_per_mol": -13.0, "gibbs_energy_of_reaction_kcal_per_mol": -1.9, "log10_k": 1.4}
{"reaction": "NCC1CC(CO)CCC1=O + chlorine, ClCl -> NC(Cl)C1CC(CO)CCC1=O + hydrogen chloride, Cl", "delta_h_kcal_per_mol": -34.4, "gibbs_energy_of_reaction_kcal_per_mol": -33.5, "log10_k": 24.6}
{"reaction": "NCC1CC(CO)CCC1=O + methane, C -> CC1CCC(=O)C(CN)C1 + methanol, CO", "delta_h_kcal_per_mol": 5.3, "gibbs_energy_of_reaction_kcal_per_mol": 3.5, "log10_k": -2.5}
{"reaction": "NCC1CC(Cc2ccccc2)CCC1=O + hydrogen cyanide, C#N -> N#CC1(O)CCC(Cc2ccccc2)CC1CN", "delta_h_kcal_per_mol": -15.9, "gibbs_energy_of_reaction_kcal_per_mol": -3.6, "log10_k": 2.6}
{"reaction": "NCC1CC(Cc2ccccc2)CCC1=O + chlorine, ClCl -> NCC1(Cl)CC(Cc2ccccc2)CCC1=O + hydrogen chloride, Cl", "delta_h_kcal_per_mol": -28.2, "gibbs_energy_of_reaction_kcal_per_mol": -27.5, "log10_k": 20.2}
{"reaction": "NCC1CC(Cl)CCC1=O + methane, C -> CC1CC(Cl)CCC1=O + methylamine, CN", "delta_h_kcal_per_mol": 5.9, "gibbs_energy_of_reaction_kcal_per_mol": 3.6, "log10_k": -2.6}
{"reaction": "NCC1CC(Cl)CCC1=O + methanol, CO -> COC1(O)CCC(Cl)CC1CN", "delta_h_kcal_per_mol": -12.7, "gibbs_energy_of_reaction_kcal_per_mol": 1.2, "log10_k": -0.9}